Computed isomers (gas phase, 298.15 K)

**C8H7NO3 (±0.2 kcal/mol)**

isomer: ΔH relative to the lowest isomer listed (kcal/mol)
C#C[C@H]1C(=O)NC(=O)[C@@H]1C(C)=O: 0.0
C#C[C@H]1C(=O)NC(=O)[C@H]1C(C)=O: 3.4

**C15H13N3O6 (±1 kcal/mol)**

Cc1c(C=O)cc(/C(=N/c2ncco2)C(=O)OCN)cc1C(=O)O: 0.0
COC(=O)c1cccc(CC(=O)c2cncnc2[N+](=O)[O-])c1OC: 74.3

**C8H9FOSi (±0.5 kcal/mol)**

O=C[SiH2]Cc1ccc(F)cc1: 0.0
O=C([SiH3])Cc1ccc(F)cc1: 1.6

**C15H20O (±0.3 kcal/mol)**

CC[C@H]1C[C@@H](Cc2ccccc2)CCC1=O: 0.0
CC[C@H]1C[C@H](Cc2ccccc2)CCC1=O: 1.3

**C11H15NO4 (±0.7 kcal/mol)**

CC(C)C(O)(O)Cc1ccc([N+](=O)[O-])cc1: 0.0
CC[C@H](O)[C@H](O)Cc1ccc([N+](=O)[O-])cc1: 9.5
COC(C)(Cc1ccc([N+](=O)[O-])cc1)OC: 23.8
COC(CCc1ccccc1)(OC)[N+](=O)[O-]: 26.9

**C12H21N3O2S2 (±0.8 kcal/mol)**

O=C(N[C@H]1CNCSC1)N[C@H]1C[C@@H]2SCC[C@H]2CO1: 0.0
CNC1([C@](CN)(OC)Sc2ncc(O)s2)CCCC1: 48.1
NC[C@H]1S[C@H]2OCN[C@H]3CCC[C@]32SC[C@@H]1/C=N/O: 60.2

**C5H10FNO (±0.18 kcal/mol)**

N[C@H](CF)C[C@@H]1CO1: 0.0
N[C@H](CF)C[C@H]1CO1: 0.3

**C12H15NO (±0.2 kcal/mol)**

C=CC[N@]1C[C@H]1c1ccc(OC)cc1: 0.0
C=CC[N@]1C[C@@H]1c1ccc(OC)cc1: 3.1